Calculated deprotonation enthalpies (gas phase, 298.15 K, ±0.02 eV)

CSC(=O)CS(C)(=O)=O

ion formed: atom; deprotonation enthalpy (eV)
CSC(=O)[CH-]S(C)(=O)=O: C; 14.549
[CH2-]S(=O)(=O)CC(=O)SC: C; 15.628

CSC(=O)Cc1ccc(C(F)(F)F)cc1

CSC(=O)[CH-]c1ccc(C(F)(F)F)cc1: C; 14.597

CSC(=O)Cc1ccc([N+](=O)[O-])cc1

CSC(=O)[CH-]c1ccc([N+](=O)[O-])cc1: C; 14.294

CSC(=O)Cc1ccccc1

CSC(=O)[CH-]c1ccccc1: C; 14.982